Reaction enthalpies from bond strengths (calculated, gas phase, 298.15 K, bond dissociation enthalpies in kJ/mol, ±2 kJ/mol):

CS(=O)(=O)CC=CN + ClCl → NC=CCS(=O)(=O)CCl + Cl: ΔH -90.9 kJ/mol
  broken: C-H in CS(=O)(=O)CC=CN 437.7, Cl-Cl in ClCl 242.0
  formed: C-Cl in NC=CCS(=O)(=O)CCl 339.5, H-Cl in Cl 431.1

CS(=O)(=O)CC=CS + O → CS(=O)(=O)CO + C=CS: ΔH 65.4 kJ/mol
  broken: C-C in CS(=O)(=O)CC=CS 440.8, O-H in O 496.4
  formed: C-O in CS(=O)(=O)CO 406.3, C-H in C=CS 465.5